Heats of reaction (calculated, gas phase, 298.15 K, machine-learned potential, ±3 kJ/mol):

{"reaction": "OCc1cccc2ccc(S)cc12 + C -> CO + Cc1cccc2ccc(S)cc12", "type": "exchange of groups with methane", "delta_h_kj_per_mol": 20, "delta_g_kj_per_mol": 11}
{"reaction": "OCc1cccc2ccc(S)cc12 -> O=Cc1cccc2ccc(S)cc12 + [H][H]", "type": "loss of hydrogen from the alcohol", "delta_h_kj_per_mol": 61, "delta_g_kj_per_mol": 26}
{"reaction": "OCc1cccc2ccc(S)cc12 + ClCl -> OCc1cccc2cc(Cl)c(S)cc12 + Cl", "type": "chlorination of the aromatic ring", "delta_h_kj_per_mol": -120, "delta_g_kj_per_mol": -119}
{"reaction": "OCc1cccc2ccc(S)cc12 + ClCl -> OC(Cl)c1cccc2ccc(S)cc12 + Cl", "type": "chlorination of a saturated carbon", "delta_h_kj_per_mol": -134, "delta_g_kj_per_mol": -131}